# Calculated bonds broken and formed (gas phase, 298.15 K, bond dissociation enthalpies in kcal/mol, ±0.5 kcal/mol)

CC(O)CC(=O)CN(C)C + chloromethane, CCl → methanol, CO + CC(Cl)CC(=O)CN(C)C; broken O-C in CC(O)CC(=O)CN(C)C 97.6, C-Cl in chloromethane, CCl 83.6; formed O-C in methanol, CO 91.8, C-Cl in CC(Cl)CC(=O)CN(C)C 85.0; ΔH 181.2 - 176.8 = 4.4 kcal/mol